## Calculated isomers (isolated molecules, 298.15 K)

### C10H10BrFN6O4S (±1.4 kJ/mol)

isomer: enthalpy above the lowest of these (kJ/mol)
O=[N+]([O-])CO/N=C(/Br)c1nc2nc(SCCCO)[nH]c2nc1F: 10.1
O=[N+]([O-])CO/N=C(\Br)c1nc2nc(SCCCO)[nH]c2nc1F: 0.0

### C9H15N3OS (±3 kJ/mol)

CC[C@]1([C@@H](C)c2nnsn2)CCCO1: 0.0
C=CC(C)(C)N(N)c1csc(OC)n1: 118.9
CN(C)c1cc(C[C@H]2CNCO2)ns1: 12.7

### C3H6BF2NO2 (±0.8 kJ/mol)

OB(O)/C=N\CC(F)F: 29.0
OB(O)/C=N/CC(F)F: 0.0

### C17H31NS (±1.2 kJ/mol)

C1CCCC(CCC[C@H]2CCC[C@@H]3NCS[C@H]23)CC1: 14.3
C1CCCC(CCC[C@H]2CCC[C@H]3NCS[C@H]23)CC1: 0.0
C1CCCC(CCC[C@H]2CCC[C@H]3NCS[C@@H]23)CC1: 8.0
C1CCCC(CCC[C@H]2CCC[C@@H]3NCS[C@@H]23)CC1: 13.0

### C12H13BF4N2O5 (±1.4 kJ/mol)

C[C@H]1[C@H](O)[C@@]1(F)NC(=O)c1ccc(B(O)O)c(C(F)(F)F)c1NO: 31.5
C[C@H]1[C@@H](O)[C@]1(F)NC(=O)c1ccc(B(O)O)c(C(F)(F)F)c1NO: 33.1
C[C@H]1[C@H](O)[C@]1(F)NC(=O)c1ccc(B(O)O)c(C(F)(F)F)c1NO: 24.0
C[C@H]1[C@@H](O)[C@@]1(F)NC(=O)c1ccc(B(O)O)c(C(F)(F)F)c1NO: 0.0

### C7H15BN2O4S (±1 kJ/mol)

NS(=O)(=O)[C@H]1[C@H]2CCN[C@H]2C[C@H]1B(O)O: 5.1
NS(=O)(=O)[C@H]1[C@@H]2CCN[C@H]2C[C@H]1B(O)O: 48.6
NS(=O)(=O)[C@H]1[C@H]2CCN[C@H]2C[C@@H]1B(O)O: 0.0
NS(=O)(=O)[C@H]1[C@H]2CCN[C@@H]2C[C@@H]1B(O)O: 42.1